Reaction thermochemistry, computed (isolated molecules, 298.15 K, from a machine-learned potential, ±3 kJ/mol)

reaction: ΔH (kJ/mol); ΔG (kJ/mol)
CC(=O)OC1CCCC1[N+](=O)[O-] + water (O) -> acetic acid (CC(=O)O) + O=[N+]([O-])C1CCCC1O: 12; 5
CC(=O)OC1CCCC1[N+](=O)[O-] + chlorine (ClCl) -> O=C(CCl)OC1CCCC1[N+](=O)[O-] + hydrogen chloride (Cl): -95; -91
CC(=O)OC1CCCC1[N+](=O)[O-] + 3 hydrogen ([H][H]) -> CC(=O)OC1CCCC1N + 2 water (O): -438; -424
CC(=O)OC1CCCC1[N+](=O)[O-] + chlorine (ClCl) -> CC(=O)OC1C(Cl)CCC1[N+](=O)[O-] + hydrogen chloride (Cl): -123; -121
CC(=O)OC1CCCC1[N+](=O)[O-] + methane (C) -> ethane (CC) + O=COC1CCCC1[N+](=O)[O-]: 46; 44
Sc1ccc2cc(S)oc2c1 + chlorine (ClCl) -> Sc1cc2ccc(S)c(Cl)c2o1 + hydrogen chloride (Cl): -116; -113
Sc1ccc2cc(S)oc2c1 + chlorine (ClCl) -> Sc1cc(Cl)c2cc(S)oc2c1 + hydrogen chloride (Cl): -122; -120
Sc1ccc2cc(S)oc2c1 + nitric acid (O[N+](=O)[O-]) -> O=[N+]([O-])c1c(S)ccc2cc(S)oc12 + water (O): -97; -90
Sc1ccc2cc(S)oc2c1 + nitric acid (O[N+](=O)[O-]) -> O=[N+]([O-])c1cc(S)cc2oc(S)cc12 + water (O): -123; -118
CCCCON=O + methane (C) -> butane (CCCC) + methyl nitrite (CON=O): 25; 17
CCCCON=O + chlorine (ClCl) -> O=NOCCCCCl + hydrogen chloride (Cl): -121; -117
CCCCON=O + chlorine (ClCl) -> CC(Cl)CCON=O + hydrogen chloride (Cl): -133; -129
CCCCON=O + water (O) -> 1-butanol (CCCCO) + O=NO: 26; 21
C=C(C)CCO[N+](=O)[O-] + methane (C) -> isobutene (C=C(C)C) + ethyl nitrate (CCO[N+](=O)[O-]): 7; -3
C=C(C)CCO[N+](=O)[O-] + chlorine (ClCl) -> C=C(C)CC(Cl)O[N+](=O)[O-] + hydrogen chloride (Cl): -123; -122
C=C(C)CCO[N+](=O)[O-] + water (O) -> C=C(C)CCO + nitric acid (O[N+](=O)[O-]): 21; 14
C=C(C)CCO[N+](=O)[O-] + 1,3-butadiene (C=CC=C) -> CC1(CCO[N+](=O)[O-])CC=CCC1: -159; -96
C=C(C)CCO[N+](=O)[O-] + water (O) -> CC(C)(O)CCO[N+](=O)[O-]: -54; -7
C=C(C)CCO[N+](=O)[O-] + hydrogen chloride (Cl) -> CC(C)(Cl)CCO[N+](=O)[O-]: -72; -25
C=C(C)CCO[N+](=O)[O-] + chlorine (ClCl) -> C=C(C)C(Cl)CO[N+](=O)[O-] + hydrogen chloride (Cl): -122; -120
C=C(C)CCO[N+](=O)[O-] + hydrogen bromide (Br) -> CC(CBr)CCO[N+](=O)[O-]: -66; -20
N#Cc1cnc(C(F)(F)F)cn1 + nitric acid (O[N+](=O)[O-]) -> N#Cc1cnc(C(F)(F)F)c([N+](=O)[O-])n1 + water (O): -72; -66
N#Cc1cnc(C(F)(F)F)cn1 + chlorine (ClCl) -> N#Cc1ncc(C(F)(F)F)nc1Cl + hydrogen chloride (Cl): -114; -112
N#Cc1cnc(C(F)(F)F)cn1 + nitric acid (O[N+](=O)[O-]) -> N#Cc1ncc(C(F)(F)F)nc1[N+](=O)[O-] + water (O): -77; -71
N#Cc1cnc(C(F)(F)F)cn1 + chlorine (ClCl) -> N#Cc1cnc(C(F)(F)F)c(Cl)n1 + hydrogen chloride (Cl): -106; -104
N#Cc1cnc(C(F)(F)F)cn1 + water (O) -> NC(=O)c1cnc(C(F)(F)F)cn1: -105; -57
N#Cc1cnc(C(F)(F)F)cn1 + methane (C) -> hydrogen cyanide (C#N) + Cc1cnc(C(F)(F)F)cn1: 3; -2
FC1CCCO1 + chlorine (ClCl) -> FC1CCC(Cl)O1 + hydrogen chloride (Cl): -138; -135
FC1CCCO1 + chlorine (ClCl) -> FC1OCCC1Cl + hydrogen chloride (Cl): -121; -118